**Calculated electron affinities of radicals (gas phase, 298.15 K, machine-learned potential, ±1.8 kJ/mol)**

radical	anion	electron affinity (kJ/mol)
[NH]C1CCC1=O	[NH-]C1CCC1=O	119
N[C]1CCC1=O	N[C-]1CCC1=O	110
NC1C[CH]C1=O	NC1C[CH-]C1=O	187